## Bonds broken and formed, calculated (gas phase, 298.15 K, bond dissociation enthalpies in kcal/mol, from a machine-learned potential, ±0.5 kcal/mol)

[C-]#[N+]CC(C)(C)C + bromine (BrBr) → [C-]#[N+]CC(C)(C)Br + bromomethane (CBr): ΔH -5.6 kcal/mol
  broken: C-C in [C-]#[N+]CC(C)(C)C 89.2, Br-Br in bromine (BrBr) 46.0
  formed: C-Br in [C-]#[N+]CC(C)(C)Br 70.6, C-Br in bromomethane (CBr) 70.2